Bond lengths and angles, calculated (gas phase, atoms numbered as in the SMILES, hydrogens last)

CS[C@@H]1C[C@H](Br)CCC1=O

bond,length (Å)
C1-S2,1.803
S2-C3,1.824
C3-C4,1.531
C4-C5,1.520
C5-Br6,1.962
C5-C7,1.518
C7-C8,1.528
C8-C9,1.509
C9=O10,1.213
C9-C3,1.516
C1-H11,1.087
C1-H12,1.088
C1-H13,1.088
C3-H14,1.090
C4-H15,1.095
C4-H16,1.089
C5-H17,1.086
C7-H18,1.095
C7-H19,1.088
C8-H20,1.092
C8-H21,1.087

angle,value (degrees)
C1-S2-C3,97.8
S2-C3-C4,112.9
S2-C3-C9,106.8
C4-C3-C9,113.2
C3-C4-C5,115.7
C4-C5-Br6,111.5
C4-C5-C7,112.1
Br6-C5-C7,110.1
C5-C7-C8,112.1
C7-C8-C9,110.5
C8-C9-O10,122.9
C8-C9-C3,116.1
O10-C9-C3,121.0

CP(C)n1nnnc1NN

bond,length (Å)
C1-P2,1.823
P2-C3,1.823
P2-N4,1.743
N4:N5,1.379
N5:N6,1.276
N6:N7,1.368
N7:C8,1.315
C8-N9,1.365
N9-N10,1.413
C8:N4,1.352
C1-H11,1.090
C1-H12,1.088
C1-H13,1.089
C3-H14,1.088
C3-H15,1.090
C3-H16,1.088
N9-H17,1.006
N10-H18,1.012
N10-H19,1.015

angle,value (degrees)
C1-P2-C3,100.2
C1-P2-N4,99.2
C3-P2-N4,99.0
P2-N4-N5,124.9
P2-N4-C8,128.9
N5-N4-C8,106.2
N4-N5-N6,106.8
N5-N6-N7,111.9
N6-N7-C8,104.9
N7-C8-N9,125.6
N7-C8-N4,110.1
N9-C8-N4,124.3
C8-N9-N10,117.6

COC(=O)c1cc(C#N)ncc1SC

bond,length (Å)
C1-O2,1.436
O2-C3,1.336
C3=O4,1.203
C3-C5,1.495
C5:C6,1.391
C6:C7,1.390
C7-C8,1.443
C8#N9,1.157
C7:N10,1.337
N10:C11,1.329
C11:C12,1.401
C12-S13,1.769
S13-C14,1.808
C12:C5,1.398
C1-H15,1.086
C1-H16,1.086
C1-H17,1.083
C6-H18,1.079
C11-H19,1.082
C14-H20,1.085
C14-H21,1.087
C14-H22,1.088

angle,value (degrees)
C1-O2-C3,114.3
O2-C3-O4,124.4
O2-C3-C5,110.8
O4-C3-C5,124.7
C3-C5-C6,118.8
C3-C5-C12,122.5
C6-C5-C12,118.7
C5-C6-C7,118.6
C6-C7-C8,119.2
C6-C7-N10,124.0
C8-C7-N10,116.8
C7-C8-N9,177.6
C7-N10-C11,116.7
N10-C11-C12,124.7